# Tautomeric equilibria, calculated (gas phase, 298.15 K, machine-learned potential, ±0.5 kcal/mol)

| tautomer A | tautomer B | ΔH (A to B) (kcal/mol) | ΔG (A to B) (kcal/mol) | B at equilibrium (%) |
| --- | --- | --- | --- | --- |
| C=CCC(C)OC(O)=CBr | C=CCC(C)OC(=O)CBr | -24.7 | -24.8 | >99 |
| C=CCC=C(O)OC(C)CS(C)=O | C=CCCC(=O)OC(C)CS(C)=O | -26.1 | -25.7 | >99 |
| CC#CCC(C)OC(O)=CCN | CC#CCC(C)OC(=O)CCN | -22.3 | -22.5 | >99 |
| CC#CCC(C)OC(O)=C[SiH3] | CC#CCC(C)OC(=O)C[SiH3] | -23.5 | -22.9 | >99 |
| CC(O)=CC(=O)OC(C)C[N+](=O)[O-] | CC(=O)CC(=O)OC(C)C[N+](=O)[O-] | 2.8 | 1.9 | 4 |
| CC(=O)CC(=O)OC(C)C=[N+]([O-])O | CC(=O)CC(=O)OC(C)C[N+](=O)[O-] | -13.1 | -12.7 | >99 |
| C=C(O)C=C(O)OC(C)C=[N+]([O-])O | CC(=O)CC(=O)OC(C)C[N+](=O)[O-] | -42.3 | -42.9 | >99 |
| C=C(O)CC(=O)OC(C)C=[N+]([O-])O | CC(=O)CC(=O)OC(C)C[N+](=O)[O-] | -22.8 | -23.5 | >99 |
| CC(O)=CC=C(O)OC(C)Cc1cccs1 | CC(=O)CCC(=O)OC(C)Cc1cccs1 | -35.1 | -35.4 | >99 |
| C=C(O)CC=C(O)OC(C)Cc1cccs1 | CC(=O)CCC(=O)OC(C)Cc1cccs1 | -38.3 | -38.8 | >99 |
| CC(=O)CC=C(O)OC(C)Cc1cccs1 | CC(=O)CCC(=O)OC(C)Cc1cccs1 | -24.7 | -24.9 | >99 |
| CC(O)=CCC(=O)OC(C)Cc1cccs1 | CC(=O)CCC(=O)OC(C)Cc1cccs1 | -10.1 | -10.6 | >99 |
| CC(O)=NCC(=O)OC(C)C | CC(=O)NCC(=O)OC(C)C | -13.2 | -14.9 | >99 |
| CC(=O)NC=C(O)OC(C)C | CC(=O)NCC(=O)OC(C)C | -21.4 | -22.7 | >99 |
| C=C(O)NC=C(O)OC(C)C | CC(=O)NCC(=O)OC(C)C | -51.8 | -52.7 | >99 |
| C=C(O)NCC(=O)OC(C)C | CC(=O)NCC(=O)OC(C)C | -24.9 | -25.8 | >99 |
| C=C(O)NCC(C)OC(O)=Cc1ccc(Cl)cc1 | CC(=O)NCC(C)OC(=O)Cc1ccc(Cl)cc1 | -50.3 | -50.6 | >99 |
| CC(O)=NCC(C)OC(=O)Cc1ccc(Cl)cc1 | CC(=O)NCC(C)OC(=O)Cc1ccc(Cl)cc1 | -13.3 | -14.8 | >99 |
| C=C(O)NCC(C)OC(=O)Cc1ccc(Cl)cc1 | CC(=O)NCC(C)OC(=O)Cc1ccc(Cl)cc1 | -26.2 | -27.1 | >99 |
| CC(=O)NCC(C)OC(O)=Cc1ccc(Cl)cc1 | CC(=O)NCC(C)OC(=O)Cc1ccc(Cl)cc1 | -23.3 | -24.1 | >99 |
| C=C(O)OC(C)CN=C(C)O | CC(=O)NCC(C)OC(C)=O | -38.3 | -40.0 | >99 |
| CC(=O)OC(C)CN=C(C)O | CC(=O)NCC(C)OC(C)=O | -13.5 | -14.6 | >99 |
| C=C(O)OC(C)CNC(C)=O | CC(=O)NCC(C)OC(C)=O | -25.2 | -27.1 | >99 |
| C=C(O)NCC(C)OC(C)=O | CC(=O)NCC(C)OC(C)=O | -26.3 | -27.0 | >99 |
| C=C(O)OC(C)CB(O)O | CC(=O)OC(C)CB(O)O | -26.7 | -27.3 | >99 |
| C=C(O)OC(C)CC(C)C | CC(=O)OC(C)CC(C)C | -26.4 | -27.1 | >99 |
| C=C(O)OC(C)CC(F)F | CC(=O)OC(C)CC(F)F | -26.4 | -27.0 | >99 |